Isomers of C14H20N4OS2 (calculated, isolated molecules, 298.15 K, from a machine-learned potential, ±1.3 kJ/mol)

isomer: relative enthalpy (kJ/mol)
CC(C)C[C@@](C)(/C=C/c1cocn1)CSc1nc(S)n[nH]1: 0
CC(C)C[C@@](C)(/C=C\c1cocn1)CSc1nc(S)n[nH]1: 20